# Conformers (computed, gas phase, atoms numbered as in the SMILES, hydrogens last, ±0.4 kJ/mol)

## CCCC(=O)C(=O)CSC

conformer	shape	ΔE (kJ/mol)
1	C1-C2-C3-C4 178°; C2-C3-C4-O5 -3°; C3-C4-C6-O7 -22°; C4-C6-C8-S9 -81°; C6-C8-S9-C10 -71°	0.0
2	C1-C2-C3-C4 -65°; C2-C3-C4-O5 -80°; C3-C4-C6-O7 12°; C4-C6-C8-S9 83°; C6-C8-S9-C10 70°	2.0
3	C1-C2-C3-C4 -179°; C2-C3-C4-O5 90°; C3-C4-C6-O7 13°; C4-C6-C8-S9 81°; C6-C8-S9-C10 73°	3.0
4	C1-C2-C3-C4 63°; C2-C3-C4-O5 -95°; C3-C4-C6-O7 -13°; C4-C6-C8-S9 -82°; C6-C8-S9-C10 -73°	4.4
5	C1-C2-C3-C4 178°; C2-C3-C4-O5 105°; C3-C4-C6-O7 -22°; C4-C6-C8-S9 -73°; C6-C8-S9-C10 106°	5.2

## CCCC(=O)C(=O)C[SiH3]

conformer	shape	ΔE (kJ/mol)
1	C1-C2-C3-C4 179°; C2-C3-C4-O5 -1°; C3-C4-C6-O7 -3°; C4-C6-C8-Si9 88°	0.0
2	C1-C2-C3-C4 71°; C2-C3-C4-O5 12°; C3-C4-C6-O7 1°; C4-C6-C8-Si9 -86°	0.2
3	C1-C2-C3-C4 -72°; C2-C3-C4-O5 -9°; C3-C4-C6-O7 -1°; C4-C6-C8-Si9 -88°	0.4
4	C1-C2-C3-C4 -63°; C2-C3-C4-O5 105°; C3-C4-C6-O7 -9°; C4-C6-C8-Si9 -86°	1.6

## CCCC(=O)C(=O)C[Si](C)(C)C

conformer	shape	ΔE (kJ/mol)
1	C1-C2-C3-C4 71°; C2-C3-C4-O5 13°; C3-C4-C6-O7 -3°; C4-C6-C8-Si9 -91°; C6-C8-Si9-C10 171°	0.0
2	C1-C2-C3-C4 -72°; C2-C3-C4-O5 -8°; C3-C4-C6-O7 -4°; C4-C6-C8-Si9 -92°; C6-C8-Si9-C10 -71°	1.0
3	C1-C2-C3-C4 -70°; C2-C3-C4-O5 97°; C3-C4-C6-O7 -3°; C4-C6-C8-Si9 -94°; C6-C8-Si9-C10 -69°	2.2
4	C1-C2-C3-C4 -179°; C2-C3-C4-O5 2°; C3-C4-C6-O7 3°; C4-C6-C8-Si9 -86°; C6-C8-Si9-C10 86°	3.5
5	C1-C2-C3-C4 63°; C2-C3-C4-O5 -102°; C3-C4-C6-O7 6°; C4-C6-C8-Si9 -93°; C6-C8-Si9-C10 50°	3.8

## CCCC(=O)C(=O)Cc1ccc(N)cc1

conformer	shape	ΔE (kJ/mol)
1	C1-C2-C3-C4 -63°; C2-C3-C4-O5 113°; C3-C4-C6-O7 -27°; C4-C6-C8-C9 -69°; C6-C8-C9-C10 -69°	0.0
2	C1-C2-C3-C4 179°; C2-C3-C4-O5 110°; C3-C4-C6-O7 -34°; C4-C6-C8-C9 -70°; C6-C8-C9-C10 96°	3.3
3	C1-C2-C3-C4 -176°; C2-C3-C4-O5 -107°; C3-C4-C6-O7 32°; C4-C6-C8-C9 72°; C6-C8-C9-C10 -96°	3.6
4	C1-C2-C3-C4 177°; C2-C3-C4-O5 -1°; C3-C4-C6-O7 -19°; C4-C6-C8-C9 -75°; C6-C8-C9-C10 100°	4.2
5	C1-C2-C3-C4 -72°; C2-C3-C4-O5 -10°; C3-C4-C6-O7 -25°; C4-C6-C8-C9 -73°; C6-C8-C9-C10 100°	4.3